Heats of reaction, calculated (gas phase, 298.15 K, ±0.6 kcal/mol)

reaction: type | heat of reaction (kcal/mol) | Gibbs energy of reaction (kcal/mol) | log10 K
- Cc1cnccc1N(N)CCO + C = CCO + Cc1cnccc1N(C)N: exchange of groups with methane | 4.7 | 2.5 | -1.8
- Cc1cnccc1N(N)CCO = Cc1cnccc1N(N)CC=O + [H][H]: loss of hydrogen from the alcohol | 19.1 | 10.1 | -7.4
- Cc1cnccc1N(N)CCO + C = CCN(N)c1ccncc1C + CO: exchange of groups with methane | 6.5 | 4.3 | -3.2
- Cc1cnccc1N(N)CCO + O[N+](=O)[O-] = Cc1cncc([N+](=O)[O-])c1N(N)CCO + O: nitration of the aromatic ring with nitric acid | -24.5 | -23.2 | 17.0
- Cc1cncnc1CN + O[N+](=O)[O-] = Cc1c(CN)ncnc1[N+](=O)[O-] + O: nitration of the aromatic ring with nitric acid | -25.5 | -24.4 | 17.9
- Cc1cncnc1CN + ClCl = NCc1ncncc1CCl + Cl: chlorination of a saturated carbon | -26.4 | -25.3 | 18.6
- Cc1cncnc1CN + ClCl = Cc1cnc(Cl)nc1CN + Cl: chlorination of the aromatic ring | -30.2 | -29.7 | 21.7
- Cc1cncnc1CN + ClCl = Cc1c(Cl)ncnc1CN + Cl: chlorination of the aromatic ring | -30.4 | -30.1 | 22.1
- Cc1cncnn1 + O[N+](=O)[O-] = Cc1nncnc1[N+](=O)[O-] + O: nitration of the aromatic ring with nitric acid | -23.8 | -22.1 | 16.2
- Cc1cncnn1 + O[N+](=O)[O-] = Cc1cnc([N+](=O)[O-])nn1 + O: nitration of the aromatic ring with nitric acid | -21.6 | -20.5 | 15.0
- Cc1cncnn1 + ClCl = Cc1nncnc1Cl + Cl: chlorination of the aromatic ring | -31.0 | -29.9 | 21.9
- Cc1cncnn1 + ClCl = Cc1cnc(Cl)nn1 + Cl: chlorination of the aromatic ring | -28.3 | -27.8 | 20.4
- Cc1cnn(C)n1 + ClCl = Cc1cnn(CCl)n1 + Cl: chlorination of a saturated carbon | -26.4 | -25.4 | 18.6
- Cc1cnn(C)n1 + ClCl = Cn1ncc(CCl)n1 + Cl: chlorination of a saturated carbon | -26.1 | -25.2 | 18.5
- Cc1cnn(C)n1 + O[N+](=O)[O-] = Cc1nn(C)nc1[N+](=O)[O-] + O: nitration of the aromatic ring with nitric acid | -25.8 | -24.0 | 17.6
- Cc1cnn(C)n1 + ClCl = Cc1nn(C)nc1Cl + Cl: chlorination of the aromatic ring | -27.3 | -26.8 | 19.7
- Cc1cnn(C=NO)n1 + [H][H] = Cc1cnn(CNO)n1: hydrogenation of the C=N bond | -18.1 | -10.3 | 7.6
- Cc1cnn(C=NO)n1 + O[N+](=O)[O-] = Cc1nn(C=NO)nc1[N+](=O)[O-] + O: nitration of the aromatic ring with nitric acid | -22.8 | -21.7 | 15.9
- Cc1cnn(C=NO)n1 + ClCl = ON=Cn1ncc(CCl)n1 + Cl: chlorination of a saturated carbon | -24.7 | -23.7 | 17.4
- Cc1cnn(C=NO)n1 + ClCl = Cc1nn(C=NO)nc1Cl + Cl: chlorination of the aromatic ring | -26.1 | -25.6 | 18.7
- Cc1cnnc(C#N)c1 + C = C#N + Cc1cnnc(C)c1: exchange of groups with methane | 2.8 | 1.8 | -1.3
- Cc1cnnc(C#N)c1 + ClCl = Cc1cc(C#N)nnc1Cl + Cl: chlorination of the aromatic ring | -29.4 | -28.2 | 20.7
- Cc1cnnc(C#N)c1 + O[N+](=O)[O-] = Cc1cc(C#N)nnc1[N+](=O)[O-] + O: nitration of the aromatic ring with nitric acid | -22.9 | -21.2 | 15.5
- Cc1cnnc(C#N)c1 + ClCl = N#Cc1cc(CCl)cnn1 + Cl: chlorination of a saturated carbon | -24.2 | -23.3 | 17.1
- Cc1cnnc(C=O)c1 + C = C=O + Cc1cnnc(C)c1: exchange of groups with methane | 10.0 | 8.0 | -5.9
- Cc1cnnc(C=O)c1 + O[N+](=O)[O-] = Cc1cnnc(C=O)c1[N+](=O)[O-] + O: nitration of the aromatic ring with nitric acid | -20.1 | -18.6 | 13.7
- Cc1cnnc(C=O)c1 + OO = Cc1cnnc(C(=O)O)c1 + O: oxidation of the C(=O)-H group with hydrogen peroxide | -88.1 | -86.4 | 63.3
- Cc1cnnc(C=O)c1 + NO = Cc1cnnc(C=NO)c1 + O: oxime formation | -13.9 | -12.6 | 9.2
- Cc1cnncn1 + ClCl = Cc1cnnc(Cl)n1 + Cl: chlorination of the aromatic ring | -28.7 | -28.2 | 20.6
- Cc1cnncn1 + ClCl = ClCc1cnncn1 + Cl: chlorination of a saturated carbon | -24.4 | -23.5 | 17.3
- Cc1cnncn1 + O[N+](=O)[O-] = Cc1cnnc([N+](=O)[O-])n1 + O: nitration of the aromatic ring with nitric acid | -21.7 | -20.5 | 15.1
- Cc1cnncn1 + O[N+](=O)[O-] = Cc1ncnnc1[N+](=O)[O-] + O: nitration of the aromatic ring with nitric acid | -23.0 | -21.3 | 15.6
- Cc1cnnn1C(C1CC1)[N+](=O)[O-] + ClCl = O=[N+]([O-])C(C1CC1)n1nncc1CCl + Cl: chlorination of a saturated carbon | -25.7 | -25.0 | 18.3
- Cc1cnnn1C(C1CC1)[N+](=O)[O-] + 3 [H][H] = Cc1cnnn1C(N)C1CC1 + 2 O: reduction of the nitro group with hydrogen | -110.6 | -107.2 | 78.5
- Cc1cnnn1C(C1CC1)[N+](=O)[O-] + C = CC1CC1 + Cc1cnnn1C[N+](=O)[O-]: exchange of groups with methane | 6.3 | 3.6 | -2.6
- Cc1cnnn1C(C1CC1)[N+](=O)[O-] + [H][H] = CCCC(n1nncc1C)[N+](=O)[O-]: opening of the three-membered ring with hydrogen | -37.2 | -29.7 | 21.8
- Cc1cnno1 + O[N+](=O)[O-] = Cc1onnc1[N+](=O)[O-] + O: nitration of the aromatic ring with nitric acid | -22.2 | -21.3 | 15.6
- Cc1cnno1 + ClCl = ClCc1cnno1 + Cl: chlorination of a saturated carbon | -23.3 | -23.0 | 16.8
- Cc1cnno1 + ClCl = Cc1onnc1Cl + Cl: chlorination of the aromatic ring | -24.7 | -24.4 | 17.9
- Cc1cnoc1CCO + O[N+](=O)[O-] = Cc1c([N+](=O)[O-])noc1CCO + O: nitration of the aromatic ring with nitric acid | -22.9 | -21.6 | 15.8